Proton affinities of NC1CCC(F)CC1 (calculated, gas phase, 298.15 K, ±1.9 kJ/mol):

ion formed: atom | proton affinity (kJ/mol)
[NH3+]C1CCC(F)CC1: N | 924.3